Geometry, computed (gas phase, Å, at the energy minimum):

46
C15H23BFN2O3P
H -2.1556 -4.6945 -2.0946
H 3.5065 4.6264 0.4263
H -0.2620 3.2957 -1.9893
P 1.2304 4.1691 -0.2948
F -3.9536 -2.8522 -2.5349
H -1.1983 -0.5187 1.7388
H 3.5113 3.5997 -1.0234
H 3.1797 5.3388 -1.1513
C -2.8133 -1.5553 -0.9543
H 2.0772 -5.9370 -0.0068
H 1.2326 0.4131 2.1882
C -0.3793 0.6183 0.1035
C 1.2436 -6.5758 -0.2920
H 0.4919 -0.0222 -0.0624
H 1.4200 2.8453 -2.3601
C 0.7706 3.6419 -1.9918
C -1.7453 -1.4711 -0.0675
H 1.5723 -7.3096 -1.0202
H -0.8547 3.2191 3.0831
C 0.7885 1.4044 2.2885
H 1.9354 1.8425 -0.0795
C 1.3354 2.5299 0.5278
H 0.8922 -7.1016 0.5953
C 0.0946 -5.7947 -0.8805
O -0.6443 -6.2572 -1.7257
C -2.9397 -2.7282 -1.6747
C 1.8175 2.5147 1.9973
O -1.4550 3.4466 2.3733
O -1.9777 3.0681 0.1314
H -3.5164 -0.7462 -1.0795
H 0.2561 1.4375 3.2416
C -1.0276 -3.5795 -0.6197
H 2.8669 2.2905 2.1748
C 0.0256 1.7889 0.9899
H 1.5691 3.4506 2.5014
C -1.4913 -0.2261 0.7288
C 3.0303 4.4509 -0.5379
H -2.6329 3.7378 0.3424
B -1.1672 2.8114 1.1994
H 0.6137 -4.2312 0.3433
N -0.0485 -4.5369 -0.3501
C -2.0583 -3.7796 -1.5371
H 0.8414 4.4956 -2.6655
N -0.8661 -2.4658 0.0959
H -0.7078 0.9844 -0.8722
H -2.4081 0.3619 0.7947
SMILES: CC(=O)Nc1cc(F)cc(CC[C@@]2(B(O)O)CC[C@@H]2P(C)C)n1

19
C8H7ClFNO
N -0.9195 -0.5214 -0.4421
H 3.2344 1.1521 2.3582
C 1.6843 -0.3374 2.1171
C 0.5986 -0.7706 1.3770
Cl 2.1745 -1.2529 3.4988
H -3.2538 -1.2587 -1.2706
H -3.2948 -0.1963 -2.6949
H -2.2872 -1.6456 -2.6994
C 2.3893 0.8106 1.7828
C -1.5040 -0.0116 -1.5776
F 2.6152 2.6141 0.3210
C 0.8769 1.1201 -0.1104
C -2.6661 -0.8321 -2.0813
C 0.1919 -0.0369 0.2587
H 0.5820 1.6997 -0.9671
C 1.9545 1.5023 0.6684
O -1.1154 0.9884 -2.1432
H -1.3364 -1.3535 -0.0640
H 0.0756 -1.6704 1.6687
SMILES: CC(=O)Nc1cc(F)cc(Cl)c1